# Bond strengths, calculated (gas phase, 298.15 K, ±0.5 kcal/mol)

## CCS(=O)(=O)NCO

bond	radicals formed	bond dissociation enthalpy (kcal/mol)
C-C	methyl radical ([CH3]) + [CH2]S(=O)(=O)NCO	93.4
C-S	ethyl radical ([CH2]C) + O=[S](=O)NCO	77.5
N-S	CC[S](=O)=O + [NH]CO	77.0
C-N	CCS([NH])(=O)=O + [CH2]O	91.6
C-O	[CH2]NS(=O)(=O)CC + hydroxyl radical ([OH])	95.9
C-H	[CH2]CS(=O)(=O)NCO + hydrogen atom ([H])	101.7
C-H	C[CH]S(=O)(=O)NCO + hydrogen atom ([H])	100.3
N-H	CCS(=O)(=O)[N]CO + hydrogen atom ([H])	104.8
C-H	CCS(=O)(=O)N[CH]O + hydrogen atom ([H])	96.8
O-H	CCS(=O)(=O)NC[O] + hydrogen atom ([H])	107.9

## CCS(=O)(=O)NCS

bond	radicals formed	bond dissociation enthalpy (kcal/mol)
C-C	methyl radical ([CH3]) + [CH2]S(=O)(=O)NCS	93.2
C-S	ethyl radical ([CH2]C) + O=[S](=O)NCS	76.2
N-S	CC[S](=O)=O + [NH]CS	74.3
C-N	CCS([NH])(=O)=O + [CH2]S	82.4
C-S	[CH2]NS(=O)(=O)CC + sulfanyl radical ([SH])	70.4
C-H	[CH2]CS(=O)(=O)NCS + hydrogen atom ([H])	102.2
C-H	C[CH]S(=O)(=O)NCS + hydrogen atom ([H])	100.0
N-H	CCS(=O)(=O)[N]CS + hydrogen atom ([H])	99.9
C-H	CCS(=O)(=O)N[CH]S + hydrogen atom ([H])	93.8
S-H	CCS(=O)(=O)NC[S] + hydrogen atom ([H])	88.8